**Computed heats of reaction (gas phase, 298.15 K, machine-learned potential, ±0.6 kcal/mol)**

| reaction | ΔH (kcal/mol) | ΔG (kcal/mol) |
| --- | --- | --- |
| CCc1ccsc1 + C (methane) → CC (ethane) + Cc1ccsc1 | 2.4 | 1.5 |
| CCc1ccsc1 + ClCl (chlorine) → CCc1cscc1Cl + Cl (hydrogen chloride) | -28.8 | -28.1 |
| CCc1ccsc1 + ClCl (chlorine) → CC(Cl)c1ccsc1 + Cl (hydrogen chloride) | -30.3 | -29.5 |
| CCc1ccsc1 + O[N+](=O)[O-] (nitric acid) → CCc1ccsc1[N+](=O)[O-] + O (water) | -27.1 | -25.3 |
| CCc1cscc1C + ClCl (chlorine) → Cc1cscc1C(C)Cl + Cl (hydrogen chloride) | -30.7 | -29.8 |
| CCc1cscc1C + O[N+](=O)[O-] (nitric acid) → CCc1c(C)csc1[N+](=O)[O-] + O (water) | -27.7 | -25.9 |
| CCc1cscc1C + ClCl (chlorine) → Cc1cscc1CCCl + Cl (hydrogen chloride) | -29.0 | -28.6 |
| CCc1cscc1C + ClCl (chlorine) → CCc1c(C)csc1Cl + Cl (hydrogen chloride) | -26.8 | -26.3 |
| CCc1cscc1C#N + ClCl (chlorine) → CC(Cl)c1cscc1C#N + Cl (hydrogen chloride) | -28.0 | -27.1 |
| CCc1cscc1C#N + O (water) → CCc1cscc1C(N)=O | -16.7 | -5.1 |
| CCc1cscc1C#N + O[N+](=O)[O-] (nitric acid) → CCc1c(C#N)csc1[N+](=O)[O-] + O (water) | -24.4 | -22.8 |
| CCc1cscc1C#N + O[N+](=O)[O-] (nitric acid) → CCc1csc([N+](=O)[O-])c1C#N + O (water) | -21.5 | -20.2 |
| CCc1cscc1CN + C (methane) → CCc1cscc1C + CN (methylamine) | 3.9 | 1.7 |
| CCc1cscc1CN + ClCl (chlorine) → CC(Cl)c1cscc1CN + Cl (hydrogen chloride) | -30.5 | -29.6 |
| CCc1cscc1CN + ClCl (chlorine) → CCc1c(CN)csc1Cl + Cl (hydrogen chloride) | -26.9 | -26.3 |
| CCc1cscc1CN + O[N+](=O)[O-] (nitric acid) → CCc1c(CN)csc1[N+](=O)[O-] + O (water) | -27.5 | -25.8 |
| CCc1cscc1CO → CCc1cscc1C=O + [H][H] (hydrogen) | 13.7 | 5.5 |
| CCc1cscc1CO + C (methane) → CCc1cscc1C + CO (methanol) | 4.9 | 2.7 |
| CCc1cscc1CO + O[N+](=O)[O-] (nitric acid) → CCc1c(CO)csc1[N+](=O)[O-] + O (water) | -27.0 | -25.1 |
| CCc1cscc1CO + ClCl (chlorine) → CC(Cl)c1cscc1CO + Cl (hydrogen chloride) | -30.7 | -29.4 |
| CCc1cscc1Cl + ClCl (chlorine) → CC(Cl)c1cscc1Cl + Cl (hydrogen chloride) | -28.4 | -27.7 |
| CCc1cscc1Cl + ClCl (chlorine) → CCc1c(Cl)csc1Cl + Cl (hydrogen chloride) | -25.9 | -25.5 |
| CCc1cscc1Cl + ClCl (chlorine) → CCc1csc(Cl)c1Cl + Cl (hydrogen chloride) | -24.8 | -24.4 |
| CCc1cscc1Cl + ClCl (chlorine) → ClCCc1cscc1Cl + Cl (hydrogen chloride) | -28.6 | -27.9 |
| CCc1cscc1N + C (methane) → CC (ethane) + Cc1cscc1N | 2.1 | 1.1 |
| CCc1cscc1N + ClCl (chlorine) → CCc1c(N)csc1Cl + Cl (hydrogen chloride) | -26.7 | -26.4 |
| CCc1cscc1N + ClCl (chlorine) → Nc1cscc1CCCl + Cl (hydrogen chloride) | -29.6 | -28.6 |
| CCc1cscc1N + O[N+](=O)[O-] (nitric acid) → CCc1csc([N+](=O)[O-])c1N + O (water) | -34.0 | -32.2 |
| CCc1cscc1SC + O[N+](=O)[O-] (nitric acid) → CCc1csc([N+](=O)[O-])c1SC + O (water) | -24.4 | -22.5 |
| CCc1cscc1SC + OO (hydrogen peroxide) → CCc1cscc1S(C)=O + O (water) | -49.9 | -48.3 |
| CCc1cscc1SC + C (methane) → CC (ethane) + CSc1cscc1C | 2.5 | 1.4 |
| CCc1cscc1SC + O[N+](=O)[O-] (nitric acid) → CCc1c(SC)csc1[N+](=O)[O-] + O (water) | -26.7 | -25.1 |